Computed conformers (isolated molecules, atoms numbered as in the SMILES, hydrogens last, ±0.4 kJ/mol):

**CC(=O)C[C@H](CNC(C)=O)N=O**

conformer: shape, relative energy (kJ/mol)
- 1: C1-C2-C4-C5 160°; C2-C4-C5-C6 -69°; C4-C5-C6-N7 -62°; C5-C6-N7-C8 93°; C6-N7-C8-C9 176°, 0.00
- 2: C1-C2-C4-C5 -156°; C2-C4-C5-C6 -169°; C4-C5-C6-N7 -59°; C5-C6-N7-C8 95°; C6-N7-C8-C9 177°, 4.79
- 3: C1-C2-C4-C5 131°; C2-C4-C5-C6 52°; C4-C5-C6-N7 45°; C5-C6-N7-C8 70°; C6-N7-C8-C9 -177°, 7.91
- 4: C1-C2-C4-C5 164°; C2-C4-C5-C6 -82°; C4-C5-C6-N7 72°; C5-C6-N7-C8 -85°; C6-N7-C8-C9 172°, 8.26

**CC(=O)C[C@H](COC(F)(F)F)N=O**

- 1: C1-C2-C4-C5 -152°; C2-C4-C5-C6 -166°; C4-C5-C6-O7 -54°; C5-C6-O7-C8 -176°; C6-O7-C8-F9 -179°, 0.00
- 2: C1-C2-C4-C5 169°; C2-C4-C5-C6 -69°; C4-C5-C6-O7 -55°; C5-C6-O7-C8 -179°; C6-O7-C8-F9 60°, 1.40
- 3: C1-C2-C4-C5 -180°; C2-C4-C5-C6 -72°; C4-C5-C6-O7 177°; C5-C6-O7-C8 176°; C6-O7-C8-F9 178°, 8.49

**CC(=O)C[C@H](Cc1ccc(C#N)cc1)N=O**

- 1: C1-C2-C4-C5 167°; C2-C4-C5-C6 -62°; C4-C5-C6-C7 -47°; C5-C6-C7-C8 -78°; C4-C5-N15-O16 -2°, 0.00
- 2: C1-C2-C4-C5 173°; C2-C4-C5-C6 -72°; C4-C5-C6-C7 172°; C5-C6-C7-C8 -83°; C4-C5-N15-O16 -113°, 4.57
- 3: C1-C2-C4-C5 108°; C2-C4-C5-C6 62°; C4-C5-C6-C7 66°; C5-C6-C7-C8 -99°; C4-C5-N15-O16 -138°, 6.56

**CC(=O)C[C@H](Cc1ccc(F)cc1)N=O**

- 1: C1-C2-C4-C5 -149°; C2-C4-C5-C6 -168°; C4-C5-C6-C7 -53°; C5-C6-C7-C8 -78°; C4-C5-N14-O15 -7°, 0.00
- 2: C1-C2-C4-C5 177°; C2-C4-C5-C6 -73°; C4-C5-C6-C7 170°; C5-C6-C7-C8 -83°; C4-C5-N14-O15 -122°, 5.73
- 3: C1-C2-C4-C5 142°; C2-C4-C5-C6 -93°; C4-C5-C6-C7 50°; C5-C6-C7-C8 -114°; C4-C5-N14-O15 -147°, 6.03
- 4: C1-C2-C4-C5 107°; C2-C4-C5-C6 63°; C4-C5-C6-C7 66°; C5-C6-C7-C8 79°; C4-C5-N14-O15 -136°, 6.88
- 5: C1-C2-C4-C5 -122°; C2-C4-C5-C6 -71°; C4-C5-C6-C7 -55°; C5-C6-C7-C8 -83°; C4-C5-N14-O15 5°, 7.44

**CC(=O)C[C@H](Cc1ccc(N)cc1)N=O**

- 1: C1-C2-C4-C5 163°; C2-C4-C5-C6 -62°; C4-C5-C6-C7 -44°; C5-C6-C7-C8 -76°; C9-C10-N11-H26 -156°, 0.00
- 2: C1-C2-C4-C5 -151°; C2-C4-C5-C6 -171°; C4-C5-C6-C7 64°; C5-C6-C7-C8 70°; C9-C10-N11-H26 26°, 0.15
- 3: C1-C2-C4-C5 -148°; C2-C4-C5-C6 -169°; C4-C5-C6-C7 -52°; C5-C6-C7-C8 -77°; C9-C10-N11-H26 -26°, 0.26
- 4: C1-C2-C4-C5 140°; C2-C4-C5-C6 -93°; C4-C5-C6-C7 49°; C5-C6-C7-C8 -113°; C9-C10-N11-H26 -27°, 4.20
- 5: C1-C2-C4-C5 174°; C2-C4-C5-C6 -72°; C4-C5-C6-C7 173°; C5-C6-C7-C8 -84°; C9-C10-N11-H26 -28°, 7.62

**CC(=O)C[C@H](N=O)OC(F)(F)F**

- 1: C1-C2-C4-C5 -158°; C2-C4-C5-N6 -161°; C4-C5-N6-O7 -118°; C4-C5-O8-C9 -148°; C5-O8-C9-F10 70°, 0.00
- 2: C1-C2-C4-C5 -159°; C2-C4-C5-N6 -169°; C4-C5-N6-O7 74°; C4-C5-O8-C9 -154°; C5-O8-C9-F10 -174°, 2.70
- 3: C1-C2-C4-C5 -158°; C2-C4-C5-N6 -161°; C4-C5-N6-O7 -130°; C4-C5-O8-C9 38°; C5-O8-C9-F10 -76°, 8.18